Calculated enthalpies of homolysis of CC(S)CCC#N (gas phase, 298.15 K, from a machine-learned potential, ±1.8 kJ/mol)

bond	radicals formed	enthalpy of homolysis (kJ/mol)
C-S	C[CH]CCC#N + sulfanyl radical, [SH]	311.9
C-C	[CH2]C(C)S + [CH2]C#N	347.0
C-C	methyl radical, [CH3] + N#CCC[CH]S	354.7
C-C	C[CH]S + [CH2]CC#N	356.7
S-H	CC([S])CCC#N + hydrogen atom, [H]	367.0
C-H	C[C](S)CCC#N + hydrogen atom, [H]	391.0
C-H	CC(S)C[CH]C#N + hydrogen atom, [H]	391.3
C-H	CC(S)[CH]CC#N + hydrogen atom, [H]	415.4
C-H	[CH2]C(S)CCC#N + hydrogen atom, [H]	424.7
C-C	[CH2]CC(C)S + [C]#N	509.1